**Electron affinities of radicals, computed (isolated molecules, 298.15 K, ±0.02 eV)**

radical: anion; electron affinity (eV)
- [N-]=[N+]=NC(=O)CC=CCC[NH]: [N-]=[N+]=NC(=O)CC=CCC[NH-]; 1.005
- [N-]=[N+]=NC(=O)[CH]C=CCCN: [N-]=[N+]=NC(=O)[CH-]C=CCCN; 2.283
- [N-]=[N+]=NC(=O)[CH]C=CCC(F)(F)F: [N-]=[N+]=NC(=O)[CH-]C=CCC(F)(F)F; 2.506